# Conformers, computed (isolated molecules, atoms numbered as in the SMILES, hydrogens last, ±0.004 eV)

## Oc1cnncn1

{"conformer": "1", "shape": "H8-O1-C2-C3 -180°", "delta_e_ev": 0.000}
{"conformer": "2", "shape": "H8-O1-C2-C3 -1°", "delta_e_ev": 0.195}

## Oc1cnnn1C(F)F

{"conformer": "1", "shape": "H10-O1-C2-C3 162°; N5-N6-C7-F8 108°", "delta_e_ev": 0.000}
{"conformer": "2", "shape": "H10-O1-C2-C3 1°; N5-N6-C7-F8 120°", "delta_e_ev": 0.007}
{"conformer": "3", "shape": "H10-O1-C2-C3 0°; N5-N6-C7-F8 -60°", "delta_e_ev": 0.082}

## Oc1cnno1

{"conformer": "1", "shape": "H7-O1-C2-C3 179°", "delta_e_ev": 0.000}
{"conformer": "2", "shape": "H7-O1-C2-C3 0°", "delta_e_ev": 0.068}